## Conformers, computed (gas phase, atoms numbered as in the SMILES, hydrogens last, machine-learned potential, ±0.1 kcal/mol)

### C[Si](C)(C)[C@H]1CNC[C@H]2CC[C@@H](CCO)[C@@H](CCO)[C@]21N

conformer	shape	ΔE (kcal/mol)
1	C1-Si2-C5-C6 119°; C11-C12-C13-C14 -157°; C12-C13-C14-O15 -67°; C13-C14-O15-H47 -169°; C12-C16-C17-C18 -127°; hydrogen bond O19-H···O15 1.93 Å	0.00
2	C1-Si2-C5-C6 -36°; C11-C12-C13-C14 -63°; C12-C13-C14-O15 -177°; C13-C14-O15-H47 -177°; C12-C16-C17-C18 -98°	2.43
3	C1-Si2-C5-C6 -76°; C11-C12-C13-C14 -92°; C12-C13-C14-O15 62°; C13-C14-O15-H47 -73°; C12-C16-C17-C18 -150°; Si2 on C5 axial; C10 on C9 axial; C16 on C20 equatorial; N21 on C20 axial; C8 on C9 equatorial; C13 on C12 axial; C17 on C16 equatorial; N21 on C20 equatorial; C5 on C20 axial; hydrogen bond O19-H···N21 1.84 Å	2.99
4	C1-Si2-C5-C6 5°; C11-C12-C13-C14 61°; C12-C13-C14-O15 91°; C13-C14-O15-H47 65°; C12-C16-C17-C18 -139°; hydrogen bond O19-H···O15 1.85 Å	4.38
5	C1-Si2-C5-C6 63°; C11-C12-C13-C14 -66°; C12-C13-C14-O15 -173°; C13-C14-O15-H47 -66°; C12-C16-C17-C18 -60°	4.79

### CC(=O)[C@H]1CCC=C1c1ccncc1

conformer	shape	ΔE (kcal/mol)
1	C1-C2-C4-C5 -66°; C7-C8-C9-C10 -1°	0.00
2	C1-C2-C4-C5 166°; C7-C8-C9-C10 -147°	0.60
3	C1-C2-C4-C5 93°; C7-C8-C9-C10 -16°	1.05

### N#C/C=C\C=C\c1ccccc1

conformer	shape	ΔE (kcal/mol)
1	C3-C4-C5-C6 180°; C5-C6-C7-C8 180°	0.00
2	C3-C4-C5-C6 -3°; C5-C6-C7-C8 0°	3.74

### NC(N)c1ncccc1[C@H](O)c1nnc(C(F)F)s1

conformer	shape	ΔE (kcal/mol)
1	H20-N1-C2-N3 152°; N1-C2-N3-H23 66°; N1-C2-C4-N5 -19°; C8-C9-C10-O11 -114°; C9-C10-O11-H29 -44°; hydrogen bond O11-H···N3 1.81 Å	0.00
2	H20-N1-C2-N3 -92°; N1-C2-N3-H23 66°; N1-C2-C4-N5 -19°; C8-C9-C10-O11 -113°; C9-C10-O11-H29 -45°; hydrogen bond O11-H···N3 1.81 Å	0.00
3	H20-N1-C2-N3 34°; N1-C2-N3-H23 -151°; N1-C2-C4-N5 138°; C8-C9-C10-O11 -117°; C9-C10-O11-H29 -59°; hydrogen bond N3-H···N13 2.21 Å; hydrogen bond O11-H···N1 1.76 Å	3.26
4	H20-N1-C2-N3 38°; N1-C2-N3-H23 80°; N1-C2-C4-N5 -134°; C8-C9-C10-O11 -147°; C9-C10-O11-H29 -69°; hydrogen bond O11-H···N1 1.84 Å	3.58